# Computed conformers (gas phase, atoms numbered as in the SMILES, hydrogens last, ±0.4 kJ/mol)

## CO[C@H]1CCCC[C@@]1(Br)NN

conformer	shape	ΔE (kJ/mol)
1	C1-O2-C3-C4 116°; C7-C8-N10-N11 -60°; C8-N10-N11-H25 80°; O2 on C3 equatorial; Br9 on C8 equatorial; N10 on C8 axial	0.0
2	C1-O2-C3-C4 151°; C7-C8-N10-N11 -170°; C8-N10-N11-H25 37°; O2 on C3 axial; Br9 on C8 axial; N10 on C8 equatorial	7.7
3	C1-O2-C3-C4 149°; C7-C8-N10-N11 -175°; C8-N10-N11-H25 -163°; O2 on C3 axial; Br9 on C8 axial; N10 on C8 equatorial	10.0
4	C1-O2-C3-C4 -59°; C7-C8-N10-N11 -175°; C8-N10-N11-H25 -74°; O2 on C3 axial; Br9 on C8 axial; N10 on C8 equatorial	22.8
5	C1-O2-C3-C4 88°; C7-C8-N10-N11 -58°; C8-N10-N11-H25 -39°	23.4

## Cc1nc(Cc2ccsn2)ncc1/C=C/[C@H]1OCN[C@H]1N(C)C

conformer	shape	ΔE (kJ/mol)
1	N3-C4-C5-C6 -97°; C4-C5-C6-C7 -59°; C12-C13-C14-C15 36°; C14-C15-C16-O17 115°; N19-C20-N21-C22 -58°	0.0
2	N3-C4-C5-C6 -96°; C4-C5-C6-C7 -57°; C12-C13-C14-C15 -28°; C14-C15-C16-O17 7°; N19-C20-N21-C22 -73°	0.7
3	N3-C4-C5-C6 79°; C4-C5-C6-C7 -58°; C12-C13-C14-C15 -30°; C14-C15-C16-O17 6°; N19-C20-N21-C22 -73°	1.0
4	N3-C4-C5-C6 -92°; C4-C5-C6-C7 -55°; C12-C13-C14-C15 35°; C14-C15-C16-O17 125°; N19-C20-N21-C22 48°	3.4
5	N3-C4-C5-C6 77°; C4-C5-C6-C7 -61°; C12-C13-C14-C15 33°; C14-C15-C16-O17 123°; N19-C20-N21-C22 49°	3.9

## Cc1nc(Cc2ccsn2)ncc1/C=C\[C@H]1OCN[C@@H]1N(C)C

conformer	shape	ΔE (kJ/mol)
1	N3-C4-C5-C6 103°; C4-C5-C6-C7 60°; C12-C13-C14-C15 -45°; C14-C15-C16-O17 105°; N19-C20-N21-C22 75°	0.0
2	N3-C4-C5-C6 -82°; C4-C5-C6-C7 61°; C12-C13-C14-C15 -84°; C14-C15-C16-O17 -41°; N19-C20-N21-C22 178°	1.2
3	N3-C4-C5-C6 102°; C4-C5-C6-C7 58°; C12-C13-C14-C15 -52°; C14-C15-C16-O17 117°; N19-C20-N21-C22 75°	7.7
4	N3-C4-C5-C6 70°; C4-C5-C6-C7 -63°; C12-C13-C14-C15 -64°; C14-C15-C16-O17 171°; N19-C20-N21-C22 59°	8.9
5	N3-C4-C5-C6 79°; C4-C5-C6-C7 -57°; C12-C13-C14-C15 -89°; C14-C15-C16-O17 -38°; N19-C20-N21-C22 -173°	10.2

## C=C(C)[C@H](NCCl)C(=O)O

conformer	shape	ΔE (kJ/mol)
1	C1-C2-C4-N5 -113°; C2-C4-N5-C6 75°; C4-N5-C6-Cl7 62°; C2-C4-C8-O9 133°; C4-C8-O10-H20 -177°	0.0
2	C1-C2-C4-N5 -117°; C2-C4-N5-C6 66°; C4-N5-C6-Cl7 62°; C2-C4-C8-O9 -25°; C4-C8-O10-H20 177°	7.2
3	C1-C2-C4-N5 -130°; C2-C4-N5-C6 140°; C4-N5-C6-Cl7 59°; C2-C4-C8-O9 94°; C4-C8-O10-H20 177°	8.4
4	C1-C2-C4-N5 -115°; C2-C4-N5-C6 157°; C4-N5-C6-Cl7 -64°; C2-C4-C8-O9 -78°; C4-C8-O10-H20 3°; hydrogen bond O10-H···N5 1.99 Å	14.0
5	C1-C2-C4-N5 15°; C2-C4-N5-C6 169°; C4-N5-C6-Cl7 -62°; C2-C4-C8-O9 43°; C4-C8-O10-H20 -179°	22.7

## CN[C@]1(C)CN[C@@H]2[C@H](S(=O)(=O)Nc3cnns3)[C@@H](N)[C@]21C#N

conformer	shape	ΔE (kJ/mol)
1	C1-N2-C3-C4 -64°; C7-C8-S9-O10 9°; C8-S9-N12-C13 -67°; S9-N12-C13-C14 155°; C8-C18-N19-H38 42°; hydrogen bond N12-H···N22 2.21 Å	0.0
2	C1-N2-C3-C4 -64°; C7-C8-S9-O10 9°; C8-S9-N12-C13 -66°; S9-N12-C13-C14 -27°; C8-C18-N19-H38 42°; hydrogen bond N12-H···N22 2.21 Å	3.7
3	C1-N2-C3-C4 -64°; C7-C8-S9-O10 -18°; C8-S9-N12-C13 66°; S9-N12-C13-C14 -149°; C8-C18-N19-H38 -75°	8.3
4	C1-N2-C3-C4 -66°; C7-C8-S9-O10 133°; C8-S9-N12-C13 168°; S9-N12-C13-C14 143°; C8-C18-N19-H38 170°; hydrogen bond N12-H···N6 2.17 Å	16.3
5	C1-N2-C3-C4 58°; C7-C8-S9-O10 30°; C8-S9-N12-C13 -73°; S9-N12-C13-C14 -38°; C8-C18-N19-H38 174°; hydrogen bond N12-H···N22 2.14 Å	26.4

## CN(C)[C@H](O)[C@@]12CSCC[C@H]1C[C@]2(C)OCOC(=O)c1ccn[nH]1

conformer	shape	ΔE (kJ/mol)
1	C1-N2-C4-O5 38°; N2-C4-O5-H32 -84°; N2-C4-C6-C7 58°; C12-C13-O15-C16 49°; C13-O15-C16-O17 -87°; C4 on C6 axial; C13 on C6 equatorial; C12 on C11 equatorial	0.0
2	C1-N2-C4-O5 36°; N2-C4-O5-H32 -83°; N2-C4-C6-C7 59°; C12-C13-O15-C16 163°; C13-O15-C16-O17 70°; C4 on C6 axial; C13 on C6 equatorial; C12 on C11 equatorial	1.5
3	C1-N2-C4-O5 -177°; N2-C4-O5-H32 -64°; N2-C4-C6-C7 40°; C12-C13-O15-C16 160°; C13-O15-C16-O17 73°; C4 on C6 axial; C13 on C6 equatorial; C12 on C11 equatorial	10.7
4	C1-N2-C4-O5 37°; N2-C4-O5-H32 -82°; N2-C4-C6-C7 57°; C12-C13-O15-C16 38°; C13-O15-C16-O17 70°; C4 on C6 axial; C13 on C6 equatorial; C12 on C11 equatorial	10.8
5	C1-N2-C4-O5 -55°; N2-C4-O5-H32 -66°; N2-C4-C6-C7 40°; C12-C13-O15-C16 69°; C13-O15-C16-O17 -153°; C4 on C6 axial; C13 on C6 equatorial; C12 on C11 equatorial	12.6